## Bond strengths (calculated, gas phase, 298.15 K, ±2 kJ/mol)

### NC(=O)C1COC(=O)C1Br

bond  radicals formed                               bond dissociation enthalpy (kJ/mol)
C-Br  NC(=O)C1[CH]C(=O)OC1 + [Br] (bromine atom)    264.3
C-C   N[C]=O + O=C1OC[CH]C1Br                       345.4
C-H   NC(=O)[C]1COC(=O)C1Br + [H] (hydrogen atom)   380.4
C-H   NC(=O)C1COC(=O)[C]1Br + [H] (hydrogen atom)   386.7
C-H   NC(=O)C1[CH]OC(=O)C1Br + [H] (hydrogen atom)  412.8
C-N   [NH2] (amino radical) + O=[C]C1COC(=O)C1Br    423.5
N-H   [NH]C(=O)C1COC(=O)C1Br + [H] (hydrogen atom)  473.2

### NC1C(=O)OCC1C1CCC1

bond  radicals formed                               bond dissociation enthalpy (kJ/mol)
C-H   N[C]1C(=O)OCC1C1CCC1 + [H] (hydrogen atom)    339.6
C-N   [NH2] (amino radical) + O=C1[CH]C(C2CCC2)CO1  344.5
C-C   NC1[CH]COC1=O + [CH]1CCC1                     380.8
C-H   NC1[C](C2CCC2)COC1=O + [H] (hydrogen atom)    406.5
C-H   NC1C(=O)O[CH]C1C1CCC1 + [H] (hydrogen atom)   408.8
C-H   NC1C(=O)OCC1[C]1CCC1 + [H] (hydrogen atom)    410.5
C-H   NC1C(=O)OCC1C1C[CH]C1 + [H] (hydrogen atom)   419.4
C-H   NC1C(=O)OCC1C1[CH]CC1 + [H] (hydrogen atom)   420.2
N-H   [NH]C1C(=O)OCC1C1CCC1 + [H] (hydrogen atom)   420.7

### NC1COC(=O)C1

bond  radicals formed                        bond dissociation enthalpy (kJ/mol)
C-N   [NH2] (amino radical) + O=C1C[CH]CO1   356.5
C-H   N[C]1COC(=O)C1 + [H] (hydrogen atom)   384.3
C-H   NC1[CH]C(=O)OC1 + [H] (hydrogen atom)  401.9
C-H   NC1[CH]OC(=O)C1 + [H] (hydrogen atom)  406.4
N-H   [NH]C1COC(=O)C1 + [H] (hydrogen atom)  423.0

### NCC1COC(=O)C1

bond  radicals formed                           bond dissociation enthalpy (kJ/mol)
C-C   [CH2]N + O=C1C[CH]CO1                     342.2
C-N   [NH2] (amino radical) + [CH2]C1COC(=O)C1  364.4
C-H   N[CH]C1COC(=O)C1 + [H] (hydrogen atom)    386.5
C-H   NCC1[CH]C(=O)OC1 + [H] (hydrogen atom)    401.6
C-H   NCC1[CH]OC(=O)C1 + [H] (hydrogen atom)    407.5
C-H   NC[C]1COC(=O)C1 + [H] (hydrogen atom)     408.6
N-H   [NH]CC1COC(=O)C1 + [H] (hydrogen atom)    417.5

### NCC1COC(=O)C1N

bond  radicals formed                            bond dissociation enthalpy (kJ/mol)
C-H   NCC1COC(=O)[C]1N + [H] (hydrogen atom)     332.2
C-N   NCC1[CH]C(=O)OC1 + [NH2] (amino radical)   347.1
C-C   [CH2]N + NC1[CH]COC1=O                     349.7
C-N   [NH2] (amino radical) + [CH2]C1COC(=O)C1N  363.1
C-H   N[CH]C1COC(=O)C1N + [H] (hydrogen atom)    383.7
C-H   NCC1[CH]OC(=O)C1N + [H] (hydrogen atom)    403.8
C-H   NC[C]1COC(=O)C1N + [H] (hydrogen atom)     412.2
N-H   [NH]CC1COC(=O)C1N + [H] (hydrogen atom)    417.3
N-H   [NH]C1C(=O)OCC1CN + [H] (hydrogen atom)    422.3

### Nc1ccc(C2CCOC2=O)cc1

bond  radicals formed                                bond dissociation enthalpy (kJ/mol)
C-H   Nc1ccc([C]2CCOC2=O)cc1 + [H] (hydrogen atom)   334.0
N-H   [NH]c1ccc(C2CCOC2=O)cc1 + [H] (hydrogen atom)  380.3
C-H   Nc1ccc(C2C[CH]OC2=O)cc1 + [H] (hydrogen atom)  406.5
C-C   Nc1cc[c]cc1 + O=C1[CH]CCO1                     410.2
C-H   Nc1ccc(C2[CH]COC2=O)cc1 + [H] (hydrogen atom)  414.9
C-N   [NH2] (amino radical) + O=C1OCCC1c1cc[c]cc1    437.2
C-H   Nc1c[c]c(C2CCOC2=O)cc1 + [H] (hydrogen atom)   468.4
C-H   Nc1[c]cc(C2CCOC2=O)cc1 + [H] (hydrogen atom)   473.9

### O=C(O)CC1COC(=O)C1B(O)O

bond  radicals formed                                   bond dissociation enthalpy (kJ/mol)
C-C   [CH2]C(=O)O + O=C1OC[CH]C1B(O)O                   358.7
C-H   O=C(O)CC1COC(=O)[C]1B(O)O + [H] (hydrogen atom)   376.9
C-C   O=[C]O + [CH2]C1COC(=O)C1B(O)O                    392.6
C-H   O=C(O)[CH]C1COC(=O)C1B(O)O + [H] (hydrogen atom)  401.8
C-H   O=C(O)C[C]1COC(=O)C1B(O)O + [H] (hydrogen atom)   408.6
C-H   O=C(O)CC1[CH]OC(=O)C1B(O)O + [H] (hydrogen atom)  410.1
C-B   O=C(O)CC1[CH]C(=O)OC1 + O[B]O                     438.8
C-O   O=[C]CC1COC(=O)C1B(O)O + [OH] (hydroxyl radical)  464.1
O-H   [O]C(=O)CC1COC(=O)C1B(O)O + [H] (hydrogen atom)   466.6
O-H   [O]B(O)C1C(=O)OCC1CC(=O)O + [H] (hydrogen atom)   500.0
B-O   O=C(O)CC1COC(=O)C1[B]O + [OH] (hydroxyl radical)  643.2

### O=C(O)CC1COC(=O)C1C(F)(F)F

bond  radicals formed                                      bond dissociation enthalpy (kJ/mol)
C-C   [CH2]C(=O)O + O=C1OC[CH]C1C(F)(F)F                   357.7
C-C   O=C(O)CC1[CH]C(=O)OC1 + F[C](F)F                     384.4
C-C   O=[C]O + [CH2]C1COC(=O)C1C(F)(F)F                    389.4
C-H   O=C(O)[CH]C1COC(=O)C1C(F)(F)F + [H] (hydrogen atom)  398.4
C-H   O=C(O)CC1COC(=O)[C]1C(F)(F)F + [H] (hydrogen atom)   408.0
C-H   O=C(O)CC1[CH]OC(=O)C1C(F)(F)F + [H] (hydrogen atom)  408.8
C-H   O=C(O)C[C]1COC(=O)C1C(F)(F)F + [H] (hydrogen atom)   409.5
C-O   O=[C]CC1COC(=O)C1C(F)(F)F + [OH] (hydroxyl radical)  462.2
O-H   [O]C(=O)CC1COC(=O)C1C(F)(F)F + [H] (hydrogen atom)   466.7
C-F   O=C(O)CC1COC(=O)C1[C](F)F + [F] (fluorine atom)      528.7